**Electron affinities of radicals, calculated (isolated molecules, 298.15 K, from a machine-learned potential, ±1.9 kJ/mol)**

radical: anion, electron affinity (kJ/mol)
C#CCC(=O)[CH]O: C#CCC(=O)[CH-]O, 155.0
[CH2]C(=O)NC1CCO1: [CH2-]C(=O)NC1CCO1, 171.7
[CH2]C(=O)CC(=O)OO: [CH2-]C(=O)CC(=O)OO, 229.9
C#C[CH]C(=O)CO: C#C[CH-]C(=O)CO, 241.0
C#CCC(=O)C[O]: C#CCC(=O)C[O-], 246.8
[CH2]C(=O)NC=C[N+](=O)[O-]: [CH2-]C(=O)NC=C[N+](=O)[O-], 263.5
CC(=O)[N]C1CCO1: CC(=O)[N-]C1CCO1, 275.6
CC(=O)CC(=O)O[O]: CC(=O)CC(=O)O[O-], 293.0
CC(=O)[CH]C(=O)OO: CC(=O)[CH-]C(=O)OO, 313.8
CC(=O)[N]C=C[N+](=O)[O-]: CC(=O)[N-]C=C[N+](=O)[O-], 344.9
[C]#CCC(=O)CO: [C-]#CCC(=O)CO, 346.8